Conformers, computed (gas phase, atoms numbered as in the SMILES, hydrogens last, ±0.4 kJ/mol)

**CN(C)[C@@]1([C@@H](/N=C/c2nn[nH]n2)C(F)F)CCC[C@]1(CN)CO**

conformer: shape | energy above the lowest (kJ/mol)
- 1: C1-N2-C4-C5 -43°; N2-C4-C5-N6 156°; C4-C5-N6-C7 -120°; N6-C7-C8-N9 -177°; C4-C5-C13-F14 177°; hydrogen bond O23-H···N6 1.90 Å | 0.0
- 2: C1-N2-C4-C5 -40°; N2-C4-C5-N6 169°; C4-C5-N6-C7 -127°; N6-C7-C8-N9 0°; C4-C5-C13-F14 53°; hydrogen bond N21-H···N2 2.29 Å; hydrogen bond O23-H···N6 1.97 Å | 1.6
- 3: C1-N2-C4-C5 50°; N2-C4-C5-N6 52°; C4-C5-N6-C7 -139°; N6-C7-C8-N9 -6°; C4-C5-C13-F14 -83° | 1.7
- 4: C1-N2-C4-C5 -83°; N2-C4-C5-N6 49°; C4-C5-N6-C7 -132°; N6-C7-C8-N9 -178°; C4-C5-C13-F14 178° | 2.1
- 5: C1-N2-C4-C5 48°; N2-C4-C5-N6 50°; C4-C5-N6-C7 -133°; N6-C7-C8-N9 0°; C4-C5-C13-F14 177°; hydrogen bond N21-H···N2 2.30 Å; hydrogen bond N21-H···O23 2.26 Å | 6.3

**CN(C)[C@@]1([C@@H](/N=C\c2nn[nH]n2)C(F)F)CCC[C@]1(CN)CO**

- 1: C1-N2-C4-C5 -64°; N2-C4-C5-N6 -34°; C4-C5-N6-C7 -138°; N6-C7-C8-N9 -1°; C4-C5-C13-F14 78°; hydrogen bond O23-H···N21 1.94 Å | 0.0
- 2: C1-N2-C4-C5 -85°; N2-C4-C5-N6 -62°; C4-C5-N6-C7 -139°; N6-C7-C8-N9 -176°; C4-C5-C13-F14 164°; hydrogen bond O23-H···N21 2.18 Å | 6.1
- 3: C1-N2-C4-C5 -81°; N2-C4-C5-N6 59°; C4-C5-N6-C7 -140°; N6-C7-C8-N9 4°; C4-C5-C13-F14 -61°; hydrogen bond N21-H···O23 2.24 Å | 9.9
- 4: C1-N2-C4-C5 39°; N2-C4-C5-N6 -62°; C4-C5-N6-C7 -140°; N6-C7-C8-N9 7°; C4-C5-C13-F14 -70°; hydrogen bond N21-H···O23 2.14 Å | 16.3
- 5: C1-N2-C4-C5 -99°; N2-C4-C5-N6 -63°; C4-C5-N6-C7 -144°; N6-C7-C8-N9 169°; C4-C5-C13-F14 -58° | 25.1

**CN(C)[C@@]1([C@H](/N=C/c2nn[nH]n2)C(F)F)CCC[C@]1(CN)CO**

- 1: C1-N2-C4-C5 -61°; N2-C4-C5-N6 -67°; C4-C5-N6-C7 139°; N6-C7-C8-N9 -178°; C4-C5-C13-F14 -157°; hydrogen bond O23-H···N6 2.14 Å | 0.0
- 2: C1-N2-C4-C5 74°; N2-C4-C5-N6 -63°; C4-C5-N6-C7 130°; N6-C7-C8-N9 4°; C4-C5-C13-F14 -57° | 2.4
- 3: C1-N2-C4-C5 -162°; N2-C4-C5-N6 165°; C4-C5-N6-C7 150°; N6-C7-C8-N9 -179°; C4-C5-C13-F14 -175° | 10.2
- 4: C1-N2-C4-C5 -101°; N2-C4-C5-N6 -178°; C4-C5-N6-C7 -119°; N6-C7-C8-N9 -174°; C4-C5-C13-F14 -174°; hydrogen bond O23-H···N6 1.96 Å | 10.4
- 5: C1-N2-C4-C5 -88°; N2-C4-C5-N6 179°; C4-C5-N6-C7 -122°; N6-C7-C8-N9 177°; C4-C5-C13-F14 -175° | 15.2